Calculated isomers (isolated molecules, 298.15 K)

C4H5F3O (±0.18 kcal/mol):

| isomer | enthalpy above the lowest of these (kcal/mol) |
| --- | --- |
| C/C(O)=C/C(F)(F)F | 0.0 |
| C/C(O)=C\C(F)(F)F | 2.1 |

C13H14S (±0.2 kcal/mol):

| isomer | enthalpy above the lowest of these (kcal/mol) |
| --- | --- |
| C=C(C)/C=C/C=C/C=C/c1cccs1 | 0.0 |
| C=C(C)/C=C/C=C\C=C\c1cccs1 | 1.3 |
| C=C(C)/C=C/C=C/C=C\c1cccs1 | 2.9 |
| C=C(C)/C=C/C=C\C=C/c1cccs1 | 4.4 |

C16H12F3N3OS (±0.3 kcal/mol):

| isomer | enthalpy above the lowest of these (kcal/mol) |
| --- | --- |
| O/N=C/c1sncc1NCc1cc(C(F)(F)F)c2ccccc2c1 | 0.0 |
| O/N=C\c1sncc1NCc1cc(C(F)(F)F)c2ccccc2c1 | 3.2 |

C15H22N4O3 (±0.3 kcal/mol):

| isomer | enthalpy above the lowest of these (kcal/mol) |
| --- | --- |
| COC(=O)[C@@H]1CCC[C@@H]2CCC[C@@H](NC(=O)c3nc[nH]n3)[C@@H]21 | 0.0 |
| COC(=O)[C@@H]1CCC[C@H]2CCC[C@@H](NC(=O)c3nc[nH]n3)[C@H]21 | 0.3 |
| COC(=O)[C@@H]1CCC[C@@H]2CCC[C@H](NC(=O)c3nc[nH]n3)[C@@H]21 | 3.3 |
| COC(=O)[C@@H]1CCC[C@@H]2CCC[C@@H](NC(=O)c3nc[nH]n3)[C@H]21 | 3.9 |

C18H20FN3OS (±1 kcal/mol):

| isomer | enthalpy above the lowest of these (kcal/mol) |
| --- | --- |
| Fc1c(/C=N/c2ccnnc2)cccc1CCC[C@@H]1COCSC1 | 0.0 |
| CCO[C@@H]1C[C@@](C#Cc2cnc[nH]2)(/C=N/c2ccsc2)CC[C@@H]1F | 12.0 |

C4H5NS (±0.3 kcal/mol):

| isomer | enthalpy above the lowest of these (kcal/mol) |
| --- | --- |
| C/C(S)=C/C#N | 0.0 |
| C/C(C#N)=C/S | 1.7 |
| CC(=S)CC#N | 4.7 |
| N#CC[C@@H]1CS1 | 6.2 |
| N#CCCC=S | 8.6 |
| C=CCSC#N | 12.8 |
| C#CCC(=N)S | 33.9 |
| C#C[C@@H]1N[C@@H]1S | 56.6 |

C18H18N2O3 (±0.3 kcal/mol):

| isomer | enthalpy above the lowest of these (kcal/mol) |
| --- | --- |
| N#C/C(=N\c1cc(O)cc2ccccc12)[C@@H](O)C1CCOCC1 | 0.0 |
| N#C/C(=N/c1cc(O)cc2ccccc12)[C@@H](O)C1CCOCC1 | 5.0 |

C6H10N2O2 (±0.2 kcal/mol):

| isomer | enthalpy above the lowest of these (kcal/mol) |
| --- | --- |
| CO/C=C/C=N/NC(C)=O | 0.0 |
| CO/C=C\C=N\NC(C)=O | 1.4 |
| CO/C=C/C=N\NC(C)=O | 1.4 |
| CO/C=C\C=N/NC(C)=O | 3.3 |